Deprotonation enthalpies of CC1CN(CN)CCO1 (calculated, gas phase, 298.15 K, from a machine-learned potential, ±0.5 kcal/mol):

| ion formed | atom | deprotonation enthalpy (kcal/mol) |
| --- | --- | --- |
| CC1CN(C[NH-])CCO1 | N | 387.5 |